## Computed geometry (isolated molecules, Å, at the energy minimum)

### NN[C@@H]1C[C@@H]1S(=O)(=O)N[C@@H]1CCSCS1, C7H15N3O2S3

30
NN[C@@H]1C[C@@H]1S(=O)(=O)N[C@@H]1CCSCS1 C7H15N3O2S3
N 0.94 -1.39 1.77
N -0.49 -1.41 1.77
C -1.11 -0.44 2.62
C -2.37 0.21 2.17
C -1.14 1.06 2.36
S -0.34 1.87 1.03
O 1.07 1.69 1.20
O -0.91 3.18 0.95
N -0.80 1.08 -0.34
C 0.13 0.23 -1.06
C 0.93 0.98 -2.11
C 2.00 0.11 -2.77
S 1.34 -1.24 -3.77
C 0.43 -2.09 -2.48
S -0.89 -1.11 -1.74
H 1.29 -0.45 1.95
H 1.26 -1.99 2.51
H -0.81 -1.35 0.82
H -1.02 -0.68 3.67
H -2.66 0.02 1.15
H -3.18 0.34 2.87
H -1.10 1.71 3.22
H -1.39 1.67 -0.91
H 0.81 -0.21 -0.33
H 0.25 1.38 -2.87
H 1.42 1.81 -1.61
H 2.60 0.71 -3.45
H 2.67 -0.30 -2.01
H -0.04 -2.96 -2.93
H 1.11 -2.42 -1.69

Rotational constants (GHz): 0.770, 0.299, 0.261

### NN[C@@H]1C[C@@H]1S(=O)(=O)N[C@H]1CCSCS1, C7H15N3O2S3

30
NN[C@@H]1C[C@@H]1S(=O)(=O)N[C@H]1CCSCS1 C7H15N3O2S3
N -3.92 1.19 -1.94
N -3.61 -0.20 -2.07
C -2.24 -0.33 -2.45
C -1.48 -1.55 -2.08
C -1.07 -0.23 -1.47
S -1.36 0.04 0.22
O -2.49 -0.74 0.61
O -1.32 1.45 0.46
N -0.10 -0.59 1.06
C 1.19 0.08 1.13
C 1.82 -0.20 2.48
C 3.11 0.58 2.72
S 4.48 0.07 1.66
C 3.72 0.45 0.08
S 2.22 -0.49 -0.28
H -3.65 1.54 -1.03
H -4.93 1.28 -2.03
H -3.76 -0.68 -1.20
H -2.03 0.13 -3.40
H -0.81 -1.99 -2.80
H -1.98 -2.24 -1.42
H -0.16 0.25 -1.81
H -0.09 -1.60 1.08
H 1.00 1.14 1.02
H 1.09 0.10 3.24
H 2.01 -1.27 2.59
H 2.94 1.65 2.59
H 3.46 0.42 3.74
H 3.50 1.52 0.02
H 4.44 0.20 -0.70

Rotational constants (GHz): 1.163, 0.212, 0.197

### NN[C@@H]1C[C@H]1S(=O)(=O)N[C@@H]1CCSCS1, C7H15N3O2S3

30
NN[C@@H]1C[C@H]1S(=O)(=O)N[C@@H]1CCSCS1 C7H15N3O2S3
N 2.95 -0.72 -2.63
N 1.82 -0.27 -1.89
C 1.12 -1.33 -1.23
C 0.23 -2.30 -1.97
C -0.36 -1.21 -1.10
S -1.11 -1.68 0.41
O -0.46 -2.87 0.86
O -2.53 -1.62 0.22
N -0.65 -0.50 1.46
C -1.59 0.59 1.79
C -1.74 1.55 0.61
C -0.46 2.22 0.15
S 0.23 3.37 1.37
C 0.49 2.18 2.69
S -1.02 1.39 3.30
H 3.74 -0.75 -2.00
H 2.80 -1.67 -2.97
H 1.21 0.20 -2.55
H 1.64 -1.73 -0.37
H 0.16 -3.31 -1.60
H 0.10 -2.16 -3.04
H -0.86 -0.38 -1.58
H -0.26 -0.94 2.29
H -2.57 0.20 2.05
H -2.47 2.31 0.89
H -2.17 0.98 -0.22
H -0.65 2.83 -0.73
H 0.31 1.48 -0.10
H 0.91 2.72 3.54
H 1.20 1.42 2.37

Rotational constants (GHz): 0.586, 0.321, 0.241